**Isomers, calculated (gas phase, 298.15 K, from a machine-learned potential, ±1.1 kJ/mol)**

C12H15BrN2O4:

isomer	ΔH relative to the lowest isomer listed (kJ/mol)
C[C@@H]1C[C@H](Cc2ncon2)[C@@H](C(=O)Br)[C@@H](C(=O)O)C1	0
C[C@@H]1C[C@@H](Cc2ncon2)[C@H](C(=O)Br)[C@H](C(=O)O)C1	0
C[C@@H]1C[C@@H](Cc2ncon2)[C@H](C(=O)Br)[C@@H](C(=O)O)C1	0
C[C@@H]1C[C@@H](Cc2ncon2)[C@@H](C(=O)Br)[C@@H](C(=O)O)C1	10

C13H17N:

isomer	ΔH relative to the lowest isomer listed (kJ/mol)
c1cc2c(cn1)CCC[C@@H]1CCC[C@@H]21	0
c1cc2c(cn1)CCC[C@@H]1CCC[C@H]21	7